**Calculated bond strengths (isolated molecules, 298.15 K, ±0.02 eV)**

CC(=O)NCC(C)CN(C)C

bond: radicals formed; bond dissociation enthalpy (eV)
C-C: methyl radical ([CH3]) + CC(CN[C]=O)CN(C)C; 3.812
C-N: acetyl radical (C[C]=O) + CC(C[NH])CN(C)C; 4.261
C-N: CC([NH])=O + [CH2]C(C)CN(C)C; 4.267
C-C: [CH2]NC(C)=O + C[CH]CN(C)C; 3.657
C-C: CC(=O)NC[CH]CN(C)C + methyl radical ([CH3]); 3.864
C-C: C[CH]CNC(C)=O + [CH2]N(C)C; 3.588
C-N: [CH2]C(C)CNC(C)=O + C[N]C; 3.541
C-N: C[N]CC(C)CNC(C)=O + methyl radical ([CH3]); 3.453
C-H: [CH2]C(=O)NCC(C)CN(C)C + hydrogen atom ([H]); 4.322
N-H: CC(=O)[N]CC(C)CN(C)C + hydrogen atom ([H]); 4.742
C-H: CC(=O)N[CH]C(C)CN(C)C + hydrogen atom ([H]); 3.982
C-H: C[C](CNC(C)=O)CN(C)C + hydrogen atom ([H]); 4.214
C-H: [CH2]C(CNC(C)=O)CN(C)C + hydrogen atom ([H]); 4.421
C-H: CC(=O)NCC(C)[CH]N(C)C + hydrogen atom ([H]); 4.074
C-H: [CH2]N(C)CC(C)CNC(C)=O + hydrogen atom ([H]); 4.059

CC(=O)Oc1ncccc1C=O

C-C: methyl radical ([CH3]) + O=[C]Oc1ncccc1C=O; 4.036
C-O: acetyl radical (C[C]=O) + [O]c1ncccc1C=O; 3.478
C-O: CC([O])=O + O=Cc1[c]nccc1; 4.227
C-C: CC(=O)Oc1[c]cccn1 + formyl radical ([CH]=O); 4.273
C-H: [CH2]C(=O)Oc1ncccc1C=O + hydrogen atom ([H]); 4.304
C-H: CC(=O)Oc1n[c]ccc1C=O + hydrogen atom ([H]); 4.698
C-H: CC(=O)Oc1nc[c]cc1C=O + hydrogen atom ([H]); 4.965
C-H: CC(=O)Oc1ncc[c]c1C=O + hydrogen atom ([H]); 4.909
C-H: CC(=O)Oc1ncccc1[C]=O + hydrogen atom ([H]); 3.931